Reaction enthalpies from bond strengths (computed, gas phase, 298.15 K, bond dissociation enthalpies in kJ/mol, machine-learned potential, ±2 kJ/mol)

CC(C)c1nc(F)c[nH]1 + hydrogen ([H][H]) -> CC(C)c1ncc[nH]1 + hydrogen fluoride (F): ΔH -83.1 kJ/mol
  broken: C-F in CC(C)c1nc(F)c[nH]1 542.4, H-H in hydrogen ([H][H]) 435.4
  formed: C-H in CC(C)c1ncc[nH]1 490.6, F-H in hydrogen fluoride (F) 570.3